**Isomers, computed (isolated molecules, 298.15 K, machine-learned potential, ±0.01 eV)**

C12H19FO3S2

| isomer | ΔH relative to the lowest isomer listed (eV) |
| --- | --- |
| CC(C)(C)[C@@]12SC[C@@H](S(C)(=O)=O)[C@H]1[C@H](F)[C@@H]2C=O | 0.000 |
| CC(C)(C)[C@@]12SC[C@H](S(C)(=O)=O)[C@H]1[C@@H](F)[C@H]2C=O | 0.106 |
| CC(C)(C)[C@@]12SC[C@@H](S(C)(=O)=O)[C@H]1[C@@H](F)[C@@H]2C=O | 0.084 |
| CC(C)(C)[C@@]12SC[C@@H](S(C)(=O)=O)[C@H]1[C@@H](F)[C@H]2C=O | 0.433 |

C6H7NO

| isomer | ΔH relative to the lowest isomer listed (eV) |
| --- | --- |
| C/C(=C/C=O)CC#N | 0.000 |
| C/C(=C\C=O)CC#N | 0.007 |

C13H16O

| isomer | ΔH relative to the lowest isomer listed (eV) |
| --- | --- |
| COc1ccc(/C=C\CC2CC2)cc1 | 0.088 |
| COc1ccc(/C=C/CC2CC2)cc1 | 0.000 |

C8H15F2NO

| isomer | ΔH relative to the lowest isomer listed (eV) |
| --- | --- |
| CO[C@@]1(C(F)F)CC[C@@H](C)NC1 | 0.000 |
| CO[C@@]1(C(F)F)CC[C@H](C)NC1 | 0.114 |

C10H10N4OS

| isomer | ΔH relative to the lowest isomer listed (eV) |
| --- | --- |
| CCOc1cnsc1/C=N/c1ncccn1 | 0.000 |
| CCOc1cnsc1/C=N\c1ncccn1 | 0.132 |

C7H6F3NO3

| isomer | ΔH relative to the lowest isomer listed (eV) |
| --- | --- |
| N#CC/C=C/C(=O)OCOC(F)(F)F | 0.000 |
| N#CC/C=C\C(=O)OCOC(F)(F)F | 0.072 |

C5H9FO3S

| isomer | ΔH relative to the lowest isomer listed (eV) |
| --- | --- |
| C[S@@](=O)[C@H](O)CC(=O)CF | 0.000 |
| C[S@@](=O)[C@@H](O)CC(=O)CF | 0.064 |

C12H24OS2Si

| isomer | ΔH relative to the lowest isomer listed (eV) |
| --- | --- |
| CS[C@@H]1OCS[C@@H]2CC[C@@H]2C[C@H]1[Si](C)(C)C | 0.133 |
| CS[C@@H]1OCS[C@@H]2CC[C@@H]2C[C@@H]1[Si](C)(C)C | 0.000 |
| CS[C@@H]1OCS[C@@H]2CC[C@H]2C[C@H]1[Si](C)(C)C | 0.041 |
| CS[C@@H]1OCS[C@@H]2CC[C@H]2C[C@@H]1[Si](C)(C)C | 0.023 |